**Calculated electron affinities of radicals (isolated molecules, 298.15 K, machine-learned potential, ±0.02 eV)**

| radical | anion | electron affinity (eV) |
| --- | --- | --- |
| CP(C)C(=N)[CH]C#N | CP(C)C(=N)[CH-]C#N | 2.517 |
| [NH]C(=S)CBr | [NH-]C(=S)CBr | 3.213 |
| [C]#CCC#CCCN | [C-]#CCC#CCCN | 3.142 |
| C#CCC#CCC[NH] | C#CCC#CCC[NH-] | 0.951 |
| C=COCC(=C)C([NH])=O | C=COCC(=C)C([NH-])=O | 3.131 |
| CSCSC[S] | CSCSC[S-] | 2.469 |
| [O]CCc1ccncn1 | [O-]CCc1ccncn1 | 2.374 |